## Computed enthalpies of homolysis (isolated molecules, 298.15 K, machine-learned potential, ±0.6 kcal/mol)

### O=C(O)c1cccc(C(=O)Cc2ccccc2)c1

bond	radicals formed	enthalpy of homolysis (kcal/mol)
C-C	O=[C]c1cccc(C(=O)O)c1 + [CH2]c1ccccc1	72.9
C-H	O=C(O)c1cccc(C(=O)[CH]c2ccccc2)c1 + [H]	84.1
C-C	[CH2]C(=O)c1cccc(C(=O)O)c1 + [c]1ccccc1	97.4
C-C	O=C(O)c1c[c]ccc1 + O=[C]Cc1ccccc1	98.9
C-C	O=[C]O + O=C(Cc1ccccc1)c1c[c]ccc1	107.1
O-H	[O]C(=O)c1cccc(C(=O)Cc2ccccc2)c1 + [H]	109.9
C-O	O=[C]c1cccc(C(=O)Cc2ccccc2)c1 + [OH]	109.9
C-H	O=C(O)c1[c]c(C(=O)Cc2ccccc2)ccc1 + [H]	112.4
C-H	O=C(Cc1ccccc1)c1[c]ccc(C(=O)O)c1 + [H]	112.4
C-H	O=C(O)c1cccc(C(=O)Cc2c[c]ccc2)c1 + [H]	112.7
C-H	O=C(O)c1cccc(C(=O)Cc2[c]cccc2)c1 + [H]	112.8
C-H	O=C(O)c1cccc(C(=O)Cc2cc[c]cc2)c1 + [H]	112.9
C-H	O=C(O)c1c[c]cc(C(=O)Cc2ccccc2)c1 + [H]	113.1
C-H	O=C(O)c1[c]ccc(C(=O)Cc2ccccc2)c1 + [H]	114.0

### O=CCC(=O)c1cccc(C(=O)O)c1

bond	radicals formed	enthalpy of homolysis (kcal/mol)
C-C	[CH2]C=O + O=[C]c1cccc(C(=O)O)c1	75.8
C-C	[CH]=O + [CH2]C(=O)c1cccc(C(=O)O)c1	75.9
C-H	O=[C]CC(=O)c1cccc(C(=O)O)c1 + [H]	89.4
C-H	O=C[CH]C(=O)c1cccc(C(=O)O)c1 + [H]	90.2
C-C	O=[C]CC=O + O=C(O)c1c[c]ccc1	98.4
C-C	O=CCC(=O)c1c[c]ccc1 + O=[C]O	106.3
C-O	O=[C]c1cccc(C(=O)CC=O)c1 + [OH]	110.0
O-H	[O]C(=O)c1cccc(C(=O)CC=O)c1 + [H]	110.2
C-H	O=CCC(=O)c1[c]ccc(C(=O)O)c1 + [H]	112.6
C-H	O=CCC(=O)c1[c]c(C(=O)O)ccc1 + [H]	113.2
C-H	O=CCC(=O)c1c[c]cc(C(=O)O)c1 + [H]	113.3
C-H	O=CCC(=O)c1cc[c]c(C(=O)O)c1 + [H]	114.1

### O=CCC(=O)c1cccc(C(F)(F)F)c1

bond	radicals formed	enthalpy of homolysis (kcal/mol)
C-C	[CH]=O + [CH2]C(=O)c1cccc(C(F)(F)F)c1	75.9
C-C	[CH2]C=O + O=[C]c1cccc(C(F)(F)F)c1	75.9
C-H	O=[C]CC(=O)c1cccc(C(F)(F)F)c1 + [H]	89.6
C-H	O=C[CH]C(=O)c1cccc(C(F)(F)F)c1 + [H]	90.1
C-C	O=[C]CC=O + FC(F)(F)c1c[c]ccc1	98.2
C-C	O=CCC(=O)c1c[c]ccc1 + F[C](F)F	109.5
C-H	O=CCC(=O)c1[c]ccc(C(F)(F)F)c1 + [H]	112.8
C-H	O=CCC(=O)c1[c]c(C(F)(F)F)ccc1 + [H]	113.5
C-H	O=CCC(=O)c1c[c]cc(C(F)(F)F)c1 + [H]	113.6
C-H	O=CCC(=O)c1cc[c]c(C(F)(F)F)c1 + [H]	114.3
C-F	O=CCC(=O)c1cccc([C](F)F)c1 + [F]	118.9

### O=CCC(=O)c1cccc(C2CC2)c1

bond	radicals formed	enthalpy of homolysis (kcal/mol)
C-C	[CH2]C=O + O=[C]c1cccc(C2CC2)c1	75.6
C-C	[CH]=O + [CH2]C(=O)c1cccc(C2CC2)c1	76.4
C-H	O=[C]CC(=O)c1cccc(C2CC2)c1 + [H]	89.6
C-H	O=C[CH]C(=O)c1cccc(C2CC2)c1 + [H]	89.7
C-H	O=CCC(=O)c1cccc([C]2CC2)c1 + [H]	97.8
C-C	O=[C]CC=O + [c]1cccc(C2CC2)c1	99.0
C-H	O=CCC(=O)c1cccc(C2[CH]C2)c1 + [H]	108.4
C-H	O=CCC(=O)c1cc[c]c(C2CC2)c1 + [H]	112.2
C-H	O=CCC(=O)c1[c]ccc(C2CC2)c1 + [H]	112.4
C-H	O=CCC(=O)c1[c]c(C2CC2)ccc1 + [H]	112.4
C-H	O=CCC(=O)c1c[c]cc(C2CC2)c1 + [H]	112.6
C-C	O=CCC(=O)c1c[c]ccc1 + [CH]1CC1	113.1